**Electron affinities of radicals, computed (isolated molecules, 298.15 K, machine-learned potential, ±0.5 kcal/mol)**

radical: anion, electron affinity (kcal/mol)
- [CH2]C(=O)C(O)C=COC(F)(F)F: [CH2-]C(=O)C(O)C=COC(F)(F)F, 60.2
- CC(=O)[C](O)C=COC(F)(F)F: CC(=O)[C-](O)C=COC(F)(F)F, 44.0
- CC(=O)C([O])C=COC(F)(F)F: CC(=O)C([O-])C=COC(F)(F)F, 66.6